**Conformers (calculated, isolated molecules, atoms numbered as in the SMILES, hydrogens last, machine-learned potential, ±0.1 kcal/mol)**

**O=C(Oc1ccccc1)[C@H]1CCC[C@H]2NCC[C@H]2CC1**

{"conformer": "1", "shape": "O1-C2-O3-C4 1°; C2-O3-C4-C5 -117°; O1-C2-C10-C11 131°", "relative_energy_kcal_per_mol": 0.00}
{"conformer": "2", "shape": "O1-C2-O3-C4 -1°; C2-O3-C4-C5 -117°; O1-C2-C10-C11 -27°", "relative_energy_kcal_per_mol": 1.44}
{"conformer": "3", "shape": "O1-C2-O3-C4 3°; C2-O3-C4-C5 78°; O1-C2-C10-C11 -89°", "relative_energy_kcal_per_mol": 1.45}
{"conformer": "4", "shape": "O1-C2-O3-C4 -4°; C2-O3-C4-C5 -65°; O1-C2-C10-C11 -29°", "relative_energy_kcal_per_mol": 1.66}
{"conformer": "5", "shape": "O1-C2-O3-C4 2°; C2-O3-C4-C5 59°; O1-C2-C10-C11 114°", "relative_energy_kcal_per_mol": 1.95}

**O=C(Oc1ccccc1)[C@H]1CCC[C@H]2NCC[C@@H]2CC1**

{"conformer": "1", "shape": "O1-C2-O3-C4 1°; C2-O3-C4-C5 -61°; O1-C2-C10-C11 -104°", "relative_energy_kcal_per_mol": 0.00}
{"conformer": "2", "shape": "O1-C2-O3-C4 -3°; C2-O3-C4-C5 -64°; O1-C2-C10-C11 -25°", "relative_energy_kcal_per_mol": 0.00}
{"conformer": "3", "shape": "O1-C2-O3-C4 3°; C2-O3-C4-C5 119°; O1-C2-C10-C11 -131°", "relative_energy_kcal_per_mol": 1.18}

**O=C(Oc1ccccc1)[C@H]1CCC[C@@H]2NCC[C@@H]2CC1**

{"conformer": "1", "shape": "O1-C2-O3-C4 3°; C2-O3-C4-C5 56°; O1-C2-C10-C11 -108°", "relative_energy_kcal_per_mol": 0.00}
{"conformer": "2", "shape": "O1-C2-O3-C4 -2°; C2-O3-C4-C5 -56°; O1-C2-C10-C11 -21°", "relative_energy_kcal_per_mol": 0.62}
{"conformer": "3", "shape": "O1-C2-O3-C4 0°; C2-O3-C4-C5 -95°; O1-C2-C10-C11 119°", "relative_energy_kcal_per_mol": 0.68}
{"conformer": "4", "shape": "O1-C2-O3-C4 0°; C2-O3-C4-C5 110°; O1-C2-C10-C11 113°", "relative_energy_kcal_per_mol": 1.23}
{"conformer": "5", "shape": "O1-C2-O3-C4 3°; C2-O3-C4-C5 -132°; O1-C2-C10-C11 -102°", "relative_energy_kcal_per_mol": 3.56}

**2-methoxycarbonylthiophene, COC(=O)c1cccs1**

{"conformer": "1", "shape": "C1-O2-C3-O4 0°; O2-C3-C5-C6 -179°", "relative_energy_kcal_per_mol": 0.00}
{"conformer": "2", "shape": "C1-O2-C3-O4 0°; O2-C3-C5-C6 0°", "relative_energy_kcal_per_mol": 0.20}

**CC#C[C@H]1CC[C@H]1OC(F)(F)F**

{"conformer": "1", "shape": "C6-C7-O8-C9 -169°; C7-O8-C9-F10 -175°", "relative_energy_kcal_per_mol": 0.00}
{"conformer": "2", "shape": "C6-C7-O8-C9 -81°; C7-O8-C9-F10 -61°", "relative_energy_kcal_per_mol": 0.68}
{"conformer": "3", "shape": "C6-C7-O8-C9 -96°; C7-O8-C9-F10 -63°", "relative_energy_kcal_per_mol": 1.71}
{"conformer": "4", "shape": "C6-C7-O8-C9 -153°; C7-O8-C9-F10 67°", "relative_energy_kcal_per_mol": 1.72}
{"conformer": "5", "shape": "C6-C7-O8-C9 18°; C7-O8-C9-F10 -74°", "relative_energy_kcal_per_mol": 5.33}

**NC(=O)c1ccncc1[N+](=O)[O-]**

{"conformer": "1", "shape": "H13-N1-C2-O3 162°; N1-C2-C4-C5 -72°; C8-C9-N10-O11 -27°", "relative_energy_kcal_per_mol": 0.00}
{"conformer": "2", "shape": "H13-N1-C2-O3 174°; N1-C2-C4-C5 153°; C8-C9-N10-O11 -121°; hydrogen bond N1-H···O11 1.92 Å", "relative_energy_kcal_per_mol": 0.02}